Calculated geometry (isolated molecules, Å, at the energy minimum)

45
C15H22N4O3S
H 1.4304 3.2794 6.3271
C -1.7994 -0.7441 2.2847
N 1.0790 1.0230 4.1822
H 0.9121 -1.2023 0.4013
H -1.0216 2.1226 -1.8367
C -0.8780 -0.6616 -1.7937
H 1.5231 -2.2246 -1.5634
C 1.2699 2.7243 5.4193
C 1.6351 -1.2664 -2.0691
C -0.4048 -1.1247 1.8760
C 0.5360 0.5039 -3.5110
H 1.2946 0.3329 -4.2774
H -1.6483 -4.3506 -1.3579
C -0.9497 -3.5161 -1.3432
O -2.9113 -1.9189 -0.7407
H -1.5852 0.0105 -2.2912
C 0.8916 2.0784 3.3469
H 0.2940 3.0285 -1.1155
S -1.9356 -2.1186 -1.7760
C 1.0114 3.2141 4.1274
H 0.9230 4.2330 3.7985
H -1.6678 0.1238 0.0121
H -0.1821 -3.6620 -2.0972
H 2.0033 -0.5365 -1.3500
H 1.9513 1.6056 -2.2969
H -0.5324 -3.3767 -0.3517
H 1.0214 0.0449 3.9326
H -1.8792 0.3428 2.3305
H 2.4013 -1.3899 -2.8341
C -0.6772 -0.1135 -0.3771
H 0.0519 -1.5483 -3.4754
H 0.9633 2.5896 -3.3560
O 0.4261 -1.5258 2.6744
N 0.1676 1.0948 -0.4171
C 0.3386 -0.8021 -2.7297
H -1.9747 -1.1458 3.2770
H -0.3951 0.7223 -4.0410
C 0.0244 2.0553 -1.5190
C 0.6215 1.8777 1.9707
O -2.3636 -2.3069 -3.1323
H -2.5400 -1.1224 1.5828
C 0.9405 1.7244 -2.6900
N 1.3020 1.3944 5.4501
C 0.4121 1.5894 0.8139
N -0.0791 -1.0578 0.5359

Structure: CC(=O)N[C@@H]1[C@H](S(C)(=O)=O)[C@H](C)CCCN1C#Cc1ccn[nH]1

18
C8H5NO3S
C 0.3913 1.0440 2.4023
N 0.8417 -1.3113 3.1994
C -0.8252 0.6085 -3.4947
S -0.6554 1.6115 -2.1189
C -0.2731 0.2648 -1.1186
C 0.5188 -0.2980 2.2489
H -0.0650 -1.8649 -1.3838
H 0.5237 1.5904 3.3173
C 0.0071 0.4364 0.2841
O 0.8947 -2.4677 2.8099
H -1.0831 1.0435 -4.4450
C -0.2799 -0.9076 -1.8321
C 0.0544 1.5277 1.1090
C -0.5979 -0.7058 -3.1990
H -0.1315 2.5473 0.8212
O 1.0414 -0.9258 4.3458
O 0.2936 -0.6960 0.9834
H -0.6556 -1.4970 -3.9293

Structure: O=[N+]([O-])c1ccc(-c2cccs2)o1

31
C8H17ClN2O3
H -0.2018 1.0374 -2.2680
Cl 0.7086 -1.6402 -1.8680
H -1.8188 -1.0000 -2.4794
H 1.5902 1.9880 -0.2185
C -2.1470 0.8227 -1.3669
C -0.6880 1.2465 -1.3134
H -2.6517 1.2953 -2.2107
H 2.5185 -0.7867 0.6242
H 0.1286 -3.5589 -0.0399
C 1.5567 0.9012 -0.3168
O 0.3107 -1.6501 0.7500
N -0.2913 2.2511 1.3913
H -1.1014 -3.1146 1.1697
H 0.5815 -3.4132 1.6765
H -0.0891 0.2963 1.7960
H 1.9039 0.6620 -1.3211
H 0.5637 2.3318 1.9323
O 2.2271 0.7566 1.9852
C 0.0727 0.5142 -0.2038
H -3.2490 -1.0484 -1.4300
C -0.0559 -3.0237 0.8898
O -1.5146 -1.3415 -0.4735
C 2.5425 0.3012 0.6641
C -2.2316 -0.6779 -1.5208
H 3.5454 0.6396 0.3913
H 2.8383 0.3448 2.5969
H -2.6538 1.1230 -0.4512
N -0.5331 0.8716 1.0919
H -1.0601 2.5632 1.9666
H -0.5998 2.3128 -1.1132
C -0.2012 -1.0039 -0.3306

Structure: CO[C@@]1(Cl)OCCC[C@@]1(CCO)NN